Conformers of O[C@H](c1ncc[nH]1)N1CNC[C@H]2CCCC[C@H]21, calculated (gas phase, atoms numbered as in the SMILES, hydrogens last, ±0.004 eV):

| conformer | shape | energy above the lowest (eV) |
| --- | --- | --- |
| 1 | H18-O1-C2-C3 -15°; O1-C2-C3-N4 18°; O1-C2-N8-C9 53°; C2 on N8 axial; C13 on C12 equatorial; C16 on C17 axial; C11 on C12 axial; N8 on C17 equatorial; hydrogen bond O1-H···N4 2.09 Å | 0.000 |
| 2 | H18-O1-C2-C3 166°; O1-C2-C3-N4 163°; O1-C2-N8-C9 -156°; C2 on N8 axial; C13 on C12 equatorial; C16 on C17 axial; C11 on C12 axial; N8 on C17 equatorial | 0.035 |
| 3 | H18-O1-C2-C3 -7°; O1-C2-C3-N4 8°; O1-C2-N8-C9 -154°; C2 on N8 axial; C13 on C12 equatorial; C16 on C17 axial; C11 on C12 axial; N8 on C17 equatorial; hydrogen bond O1-H···N4 2.03 Å; hydrogen bond N7-H···N10 2.00 Å | 0.048 |
| 4 | H18-O1-C2-C3 -55°; O1-C2-C3-N4 98°; O1-C2-N8-C9 -47°; C2 on N8 axial; C13 on C12 equatorial; C16 on C17 axial; C11 on C12 axial; N8 on C17 equatorial | 0.235 |